**Calculated bond dissociation enthalpies (gas phase, 298.15 K, ±0.02 eV)**

CS(=O)(=O)c1ccc(OS(=O)(=O)O)cc1:

| bond | radicals formed | bond dissociation enthalpy (eV) |
| --- | --- | --- |
| C-H | CS(=O)(=O)c1c[c]c(OS(=O)(=O)O)cc1 + [H] | 4.998 |
| C-H | CS(=O)(=O)c1[c]cc(OS(=O)(=O)O)cc1 + [H] | 4.984 |
| O-H | CS(=O)(=O)c1ccc(OS([O])(=O)=O)cc1 + [H] | 4.739 |
| C-H | [CH2]S(=O)(=O)c1ccc(OS(=O)(=O)O)cc1 + [H] | 4.530 |
| C-O | CS(=O)(=O)c1cc[c]cc1 + [O]S(=O)(=O)O | 4.371 |
| O-S | CS(=O)(=O)c1ccc(O[S](=O)=O)cc1 + [OH] | 4.012 |
| C-S | C[S](=O)=O + O=S(=O)(O)Oc1cc[c]cc1 | 3.577 |
| C-S | [CH3] + O=[S](=O)c1ccc(OS(=O)(=O)O)cc1 | 3.138 |
| O-S | CS(=O)(=O)c1ccc([O])cc1 + O=[S](=O)O | 2.704 |

CS(=O)(=O)c1ccc(S(C)(=O)=O)cc1:

| bond | radicals formed | bond dissociation enthalpy (eV) |
| --- | --- | --- |
| C-H | CS(=O)(=O)c1[c]cc(S(C)(=O)=O)cc1 + [H] | 4.978 |
| C-H | [CH2]S(=O)(=O)c1ccc(S(C)(=O)=O)cc1 + [H] | 4.530 |
| C-S | C[S](=O)=O + CS(=O)(=O)c1cc[c]cc1 | 3.539 |
| C-S | [CH3] + CS(=O)(=O)c1ccc([S](=O)=O)cc1 | 3.139 |

CS(=O)(=O)c1ccc(S)cc1:

| bond | radicals formed | bond dissociation enthalpy (eV) |
| --- | --- | --- |
| C-H | CS(=O)(=O)c1[c]cc(S)cc1 + [H] | 4.963 |
| C-H | CS(=O)(=O)c1c[c]c(S)cc1 + [H] | 4.912 |
| C-H | [CH2]S(=O)(=O)c1ccc(S)cc1 + [H] | 4.516 |
| C-S | CS(=O)(=O)c1cc[c]cc1 + [SH] | 3.823 |
| C-S | C[S](=O)=O + Sc1cc[c]cc1 | 3.637 |
| S-H | CS(=O)(=O)c1ccc([S])cc1 + [H] | 3.574 |
| C-S | [CH3] + O=[S](=O)c1ccc(S)cc1 | 3.113 |

CS(=O)(=O)c1ccc([SiH3])cc1:

| bond | radicals formed | bond dissociation enthalpy (eV) |
| --- | --- | --- |
| C-H | CS(=O)(=O)c1[c]cc([SiH3])cc1 + [H] | 4.950 |
| C-H | CS(=O)(=O)c1c[c]c([SiH3])cc1 + [H] | 4.842 |
| C-H | [CH2]S(=O)(=O)c1ccc([SiH3])cc1 + [H] | 4.524 |
| C-Si | CS(=O)(=O)c1cc[c]cc1 + [SiH3] | 4.235 |
| Si-H | CS(=O)(=O)c1ccc([SiH2])cc1 + [H] | 3.909 |
| C-S | C[S](=O)=O + [SiH3]c1cc[c]cc1 | 3.574 |
| C-S | [CH3] + O=[S](=O)c1ccc([SiH3])cc1 | 3.114 |